Computed geometry (gas phase, Å, at the energy minimum):

23
C7H14OS
C 1.6087 0.2125 -0.0620
H 0.7326 -3.1414 -2.8175
H 2.5964 0.2233 0.3730
H -0.5107 2.5363 2.0402
H 1.1417 -1.8358 0.7240
H -0.8970 1.1042 -0.6305
O -0.2919 -0.5153 -2.2598
H -2.9500 1.0836 0.7882
C -2.0779 0.4813 1.0420
H 1.9960 -2.1088 -2.0879
H 1.5025 0.6959 -1.0250
H -1.4581 3.1456 0.6832
H -2.2433 -0.5282 0.6648
C -0.8095 1.0911 0.4565
H 0.5936 0.2300 1.8918
C 1.1080 -2.7072 -1.8945
S -0.1819 -1.6209 -1.2751
C -0.6090 2.5181 0.9526
H 1.3086 -3.4909 -1.1659
C 0.7659 -1.0186 0.1213
H -2.0118 0.4286 2.1310
H 0.2908 2.9597 0.5247
C 0.3959 0.2570 0.8249

Structure: CC(C)[C@@H]1C[C@@H]1[S@](C)=O

21
C6H14Si
H 0.2251 -1.1805 -2.3221
Si 0.3679 -2.5243 -0.2228
H -0.2686 -0.0661 1.2693
H -0.5048 2.2992 2.0081
C -0.2395 0.3394 -0.8112
H -0.0567 -3.7797 -0.8759
C -0.7036 2.0040 0.9778
H 2.1216 0.0374 0.5545
H 1.9264 1.7476 0.1704
H -0.3028 -2.4357 1.0905
H -2.0762 -0.7672 -0.2969
C 0.0663 0.7407 0.6109
H 0.0453 1.0867 -1.5444
H 1.8277 -2.5960 0.0007
C -0.1034 -1.0902 -1.2928
H 1.7920 1.2018 1.8418
H -2.0263 -0.2029 -2.0272
C -1.4709 -0.4408 -1.1328
H -1.7773 1.8568 0.8637
H -0.4068 2.8308 0.3297
C 1.5646 0.9390 0.8085

Structure: CC(C)[C@@H]1C[C@@H]1[SiH3]

25
C10H14O
H 0.4152 2.5404 -0.1360
C 0.6976 0.3712 3.1840
H 2.4641 -0.8655 3.4344
H 2.8152 -0.2729 0.7775
H -2.9129 -0.0285 -0.6171
H -1.9636 -0.0145 0.8726
H -1.4514 -2.4159 -1.9744
H -1.8398 -0.9034 -2.7930
C -2.1348 -0.5530 -0.0585
H -0.0995 -1.1656 -0.2985
C 1.1238 0.9460 -1.4952
H -0.1741 -1.4840 -2.7640
C -0.3279 0.7421 -1.1840
C 0.9699 0.8367 1.0580
C 1.8326 -0.2623 2.8069
O 0.1535 1.0449 2.1347
H -1.0224 1.3811 -1.7178
C 2.0128 0.0448 1.4192
C -1.0908 -1.4078 -2.1795
C 0.5647 1.4710 -0.2001
H 0.1682 0.4441 4.1156
C -0.8568 -0.6375 -0.8853
H 1.7586 0.0730 -1.4327
H 1.4082 1.6635 -2.2490
H -2.5104 -1.5478 0.1818

Structure: CC(C)[C@@H]1C[C@@H]1c1ccco1

25
C10H14O
H 1.2650 -2.6074 -1.9934
C 0.7501 -2.9195 -1.0852
C -0.4594 2.7623 1.2749
H -2.9396 3.2539 -0.8351
H 2.0804 0.1350 -1.5192
H -2.0406 4.3587 1.4948
H 1.4230 0.7148 0.8094
H 1.2074 -3.8431 -0.7301
H 0.5407 -3.1965 1.6452
H 1.8628 -1.6338 0.2132
C 0.8107 -1.8316 -0.0195
C -1.6229 3.5333 0.9466
C 0.6465 0.7645 0.0582
C 1.0440 0.3931 -1.3536
O -1.3228 1.9764 -0.6244
C 0.2139 -0.5492 -0.5397
H 0.1885 2.8810 2.1250
H 0.5639 0.9381 -2.1519
H -0.9505 -2.4560 1.0641
C -2.1023 3.0154 -0.2070
H 0.1795 -1.5095 2.0312
C 0.1080 -2.2742 1.2580
H -0.8347 -0.6033 -0.8096
C -0.3238 1.8346 0.2922
H -0.2877 -3.1369 -1.3440

Structure: CC(C)[C@@H]1C[C@H]1c1ccco1

16
C4H9BO2
B -0.6246 0.0552 -1.6450
C 0.1197 -0.4850 0.8307
H 2.1257 0.3760 0.5462
O -1.3367 0.9056 -2.4507
C -0.0286 0.0540 2.2264
H -1.3465 1.8048 -2.1251
H -1.0276 -1.4101 -2.8437
H 0.4063 -0.6268 2.9582
O -0.5495 -1.2530 -2.0275
H 0.0350 1.5297 -0.0432
H -1.0769 0.2037 2.4842
C 0.0819 0.4876 -0.3385
H 1.7309 -0.9912 -0.6005
H 0.4804 1.0141 2.3187
C 1.3667 -0.2270 0.0689
H -0.3561 -1.4376 0.6409

Structure: C[C@@H]1C[C@H]1B(O)O

16
C5H9NO
O -2.3771 -0.7460 0.1976
H 0.8837 2.3411 -1.0247
C -0.1878 -0.3134 0.9842
H 1.6456 -0.6049 -0.2565
H -0.8461 2.1399 -0.7231
C 0.4209 1.0130 0.5954
N -0.6891 -1.7488 -0.9209
H 0.2354 -2.1261 -0.8383
H 0.5104 1.7165 1.4116
H -0.4781 -0.4068 2.0201
C 0.1131 1.6241 -0.7439
H -1.3656 -2.2712 -1.4491
H 0.0644 0.8604 -1.5192
C -1.1857 -0.9543 0.0736
C 1.2849 -0.2102 0.6833
H 1.9710 -0.3133 1.5099

Structure: C[C@@H]1C[C@@H]1C(N)=O